Calculated isomers of C4H9FO2 (gas phase, 298.15 K, ±0.3 kcal/mol)

isomer	enthalpy above the lowest of these (kcal/mol)
OCCC[C@H](O)F	0.0
OCC[C@H](F)CO	9.2
CO[C@H](F)CCO	11.3